Distorted molecules, calculated positions (nm) and forces (kJ/mol/nm, ±9). Atoms in the order of the SMILES, hydrogens last

## N#CC[SiH2]CCl

Energy above the relaxed shape: 15.1 kJ/mol

atom x y z Fx Fy Fz
N1 0.1499 -0.2408 -0.0473 -15 21 19
C2 0.0732 -0.1834 0.0177 -81 -21 -20
C3 -0.0203 -0.1033 0.0950 -2130 -530 -621
Si4 0.0077 0.0801 0.0601 -91 -40 -32
C5 -0.0121 0.1079 -0.1241 -14 -25 23
Cl6 -0.1774 0.0569 -0.1715 2 11 -8
H7 -0.0074 -0.1240 0.2012 -80 -35 -7
H8 -0.1323 -0.1325 0.0644 2377 610 649
H9 0.1441 0.1172 0.1018 14 -5 6
H10 -0.0927 0.1586 0.1338 4 0 6
H11 -0.0011 0.2123 -0.1522 7 23 -10
H12 0.0580 0.0482 -0.1819 6 -7 -7

## COCCOC(=N)CCF

Energy above the relaxed shape: 212.8 kJ/mol

atom x y z Fx Fy Fz
C1 0.0334 0.3510 -0.0355 60 -1036 163
O2 0.0586 0.2105 -0.0157 1169 775 -1717
C3 0.0639 0.1431 -0.1476 -7630 -2782 6947
C4 0.0858 -0.0035 -0.1175 4992 2207 1133
O5 -0.0104 -0.0495 -0.0374 -2859 -2427 2012
C6 -0.0053 -0.1822 0.0054 5049 -578 -3958
N7 0.1021 -0.2534 -0.0388 -3286 102 2644
C8 -0.1198 -0.2242 0.0824 913 -2442 2773
C9 -0.1086 -0.1512 0.2172 -4325 -2519 -679
F10 -0.2271 -0.1952 0.2969 1961 973 -1122
H11 0.0989 0.4017 -0.1057 365 -277 -209
H12 0.0456 0.3973 0.0597 27 300 669
H13 -0.0677 0.3649 -0.0691 -600 101 -202
H14 0.1228 0.1793 -0.2118 4706 2936 -4566
H15 -0.0463 0.1536 -0.1761 1327 -166 -577
H16 0.1009 -0.0516 -0.2084 -154 -1419 -1548
H17 0.1919 -0.0126 -0.0615 -2005 173 -1120
H18 0.0961 -0.3518 0.0070 -51 1989 -1028
H19 -0.1125 -0.3394 0.1046 -189 2130 -594
H20 -0.2098 -0.2032 0.0325 -1151 383 -457
H21 -0.0259 -0.1770 0.2705 2085 -814 1396
H22 -0.1135 -0.0503 0.1995 -406 2392 40

## CC(=O)C[C@H]1C(=O)N[C@H]1C(F)(F)F

Energy above the relaxed shape: 126.5 kJ/mol

atom x y z Fx Fy Fz
C1 0.2340 -0.0844 0.1778 2953 -2791 1466
C2 0.0989 -0.0975 0.1349 -3199 1382 -658
O3 0.0334 -0.1994 0.1336 427 -144 -84
C4 0.0247 0.0391 0.1022 1461 -827 -1695
C5 -0.1077 0.0119 0.0303 2777 2476 198
C6 -0.1888 0.1405 -0.0018 1688 -4940 -2419
O7 -0.2226 0.2369 0.0514 -1196 3319 1621
N8 -0.2037 0.0835 -0.1278 -4374 5556 -4059
C9 -0.1223 -0.0258 -0.1190 1299 -518 1290
C10 -0.0034 -0.0164 -0.2042 2127 224 -415
F11 -0.0358 -0.0371 -0.3318 -26 8 -193
F12 0.0892 -0.1077 -0.1699 -260 -74 -124
F13 0.0602 0.1027 -0.1983 -473 -232 -37
H14 0.3046 -0.0579 0.0993 -145 -161 -244
H15 0.2443 -0.0080 0.2505 -85 829 714
H16 0.2682 -0.1848 0.2301 -521 1898 -1194
H17 0.0916 0.1042 0.0371 -652 -738 865
H18 0.0124 0.0920 0.1962 -332 48 51
H19 -0.1613 -0.0520 0.0845 -2149 -2516 2224
H20 -0.2443 0.1359 -0.2188 1169 -1803 2589
H21 -0.1670 -0.1191 -0.1424 -488 -994 101

## C=CCCOCOC

Energy above the relaxed shape: 155.7 kJ/mol

atom x y z Fx Fy Fz
C1 0.2825 0.2337 0.0711 -3677 -2179 1655
C2 0.1553 0.1893 0.0330 3488 104 1944
C3 0.0715 0.0986 0.1163 -1517 3452 2541
C4 0.0341 -0.0248 0.0548 2283 -6258 654
O5 -0.0368 -0.0108 -0.0588 -964 1050 -3342
C6 -0.0573 -0.1243 -0.1432 87 -914 4028
O7 -0.1427 -0.2158 -0.0775 -1254 -248 350
C8 -0.2810 -0.1676 -0.0540 5148 4849 -5287
H9 0.3395 0.2926 0.0083 1063 1039 -1027
H10 0.3177 0.2103 0.1758 -256 298 -1356
H11 0.1199 0.2072 -0.0630 -496 509 -1587
H12 0.1176 0.0889 0.2177 -257 -396 -843
H13 -0.0280 0.1524 0.1384 1183 -367 -244
H14 -0.0206 -0.1047 0.1147 465 1385 324
H15 0.1351 -0.0850 0.0368 -1414 954 -178
H16 -0.0962 -0.0914 -0.2329 -814 931 -1771
H17 0.0313 -0.1857 -0.1533 526 328 -240
H18 -0.3143 -0.1359 -0.1578 -265 -493 1190
H19 -0.2751 -0.0776 0.0024 -74 582 693
H20 -0.3362 -0.2342 -0.0137 -3253 -4628 2499